Isomers (computed, gas phase, 298.15 K)

**C14H11ClO2 (±0.3 kcal/mol)**

isomer: ΔH relative to the lowest isomer listed (kcal/mol)
O=C(/C=C/c1ccco1)Cc1ccc(Cl)cc1: 0.0
O=C(/C=C\c1ccco1)Cc1ccc(Cl)cc1: 5.5

**C7H10O5 (±0.2 kcal/mol)**

COC(=O)[C@H]1CO[C@@H](C(=O)O)C1: 0.0
COC(=O)[C@H]1CO[C@H](C(=O)O)C1: 0.5

**C6H9NOS (±0.19 kcal/mol)**

C=CC/C=N/C(=O)CS: 0.0
C=CC/C=N\C(=O)CS: 0.3

**C8H13FO2 (±0.5 kcal/mol)**

O=C(O)CC1(F)CCCCC1: 0.0
O=C(O)C[C@H]1CC[C@H](CF)C1: 10.0
CC(C)(C)[C@H](O)/C=C/C(=O)F: 25.1
CC(=O)O[C@H](CF)C1CCC1: 36.5

**C6H11F2OP (±0.2 kcal/mol)**

CP(C)CO/C=C/C(F)F: 0.0
CP(C)CO/C=C\C(F)F: 2.3

**C9H17NS (±0.2 kcal/mol)**

C1CSCC[C@H]2NCC[C@@H]2C1: 0.0
C1CSCC[C@H]2NCC[C@H]2C1: 1.0

**C5H7ClS (±0.17 kcal/mol)**

C=CCS/C=C\Cl: 0.0
C=CCS/C=C/Cl: 1.1

**C8H10O3S (±0.2 kcal/mol)**

C/C(=C\S(C)(=O)=O)c1ccco1: 0.0
C/C(=C/S(C)(=O)=O)c1ccco1: 1.8